## Bonds broken and formed, computed (isolated molecules, 298.15 K, bond dissociation enthalpies in kcal/mol, machine-learned potential, ±0.5 kcal/mol)

CC(=O)Oc1cc(F)on1 + F -> FF + CC(=O)Oc1ccon1
Broken: F-C in CC(=O)Oc1cc(F)on1 129.5, F-H in F 136.3
Formed: F-F in FF 38.3, C-H in CC(=O)Oc1ccon1 118.6
ΔH = 265.8 - 156.9 = 108.9 kcal/mol